## Computed reaction energies (gas phase, 298.15 K, from a machine-learned potential, ±0.03 eV)

reaction	ΔH (eV)
CSCSSCc1ccc(F)cc1 + ClCl (chlorine) -> CSCSSCc1ccc(F)cc1Cl + Cl (hydrogen chloride)	-1.253
CSCSSCc1ccc(F)cc1 + C (methane) -> CSCSSC + Cc1ccc(F)cc1	0.221
CSCSSCc1ccc(F)cc1 + O[N+](=O)[O-] (nitric acid) -> CSCSSCc1ccc(F)cc1[N+](=O)[O-] + O (water)	-1.139
CSCSSCc1ccc(F)cc1 + ClCl (chlorine) -> CSC(Cl)SSCc1ccc(F)cc1 + Cl (hydrogen chloride)	-1.186